## Bonds broken and formed, computed (gas phase, 298.15 K, bond dissociation enthalpies in kcal/mol, ±0.5 kcal/mol)

O=C(O)c1cc(S)[nH]n1 + methane, C → COC(=O)c1cc(S)[nH]n1 + hydrogen, [H][H]
Broken: O-H in O=C(O)c1cc(S)[nH]n1 110.7, C-H in methane, C 104.7
Formed: O-C in COC(=O)c1cc(S)[nH]n1 87.6, H-H in hydrogen, [H][H] 104.1
ΔH = 215.4 - 191.7 = 23.7 kcal/mol